Relaxed molecules, calculated positions (bohr). Atoms in the order of the SMILES, hydrogens last

# C=C[C@@H]1C[C@@H]1[S@@](C)=O

atom x y z
C1 3.276 1.646 -3.162
C2 2.376 0.435 -1.141
C3 0.937 1.720 0.873
C4 1.099 0.779 3.560
C5 -1.334 0.529 2.151
S6 -2.434 -2.601 1.505
C7 -3.572 -1.990 -1.634
O8 -0.193 -4.271 1.262
H9 2.965 3.650 -3.430
H10 4.356 0.661 -4.588
H11 2.689 -1.574 -0.904
H12 0.774 3.746 0.637
H13 1.207 2.133 5.081
H14 2.144 -0.959 3.816
H15 -2.883 1.766 2.656
H16 -2.006 -1.357 -2.804
H17 -5.045 -0.558 -1.533
H18 -4.350 -3.753 -2.345

Bonds of each atom but hydrogen, with their lengths:
C1: C2 2.522, H9 2.046, H10 2.042
C2: C1 2.522, C3 2.789, H11 2.047
C3: C2 2.789, C4 2.852, C5 2.865, H12 2.046
C4: C3 2.852, C5 2.823, H13 2.039, H14 2.044
C5: C3 2.865, C4 2.823, S6 3.380, H15 2.046
S6: C5 3.380, C7 3.394, O8 2.805
C7: S6 3.394, H16 2.055, H17 2.057, H18 2.054
O8: S6 2.805

# C=C(C)COC(C)=N

atom x y z
C1 -1.979 -4.256 -2.735
C2 -1.330 -2.968 -0.665
C3 -0.351 -4.207 1.683
C4 -1.642 -0.160 -0.575
O5 0.781 0.920 -0.005
C6 0.822 3.450 0.236
C7 3.446 4.346 0.801
N8 -1.180 4.750 -0.017
H9 -2.673 -3.300 -4.401
H10 -1.841 -6.293 -2.799
H11 -1.598 -3.816 3.279
H12 1.507 -3.467 2.168
H13 -0.212 -6.244 1.444
H14 -2.972 0.402 0.897
H15 -2.321 0.593 -2.364
H16 3.495 6.390 0.969
H17 4.108 3.501 2.555
H18 4.719 3.752 -0.699
H19 -0.784 6.608 0.228

Bonds of each atom but hydrogen, with their lengths:
C1: C2 2.523, H9 2.042, H10 2.043
C2: C1 2.523, C3 2.830, C4 2.827
C3: C2 2.830, H11 2.063, H12 2.058, H13 2.056
C4: C2 2.827, O5 2.713, H14 2.062, H15 2.056
O5: C4 2.713, C6 2.542
C6: O5 2.542, C7 2.830, N8 2.400
C7: C6 2.830, H16 2.051, H17 2.056, H18 2.055
N8: C6 2.400, H19 1.915